**Calculated reaction thermochemistry (gas phase, 298.15 K, machine-learned potential, ±0.7 kcal/mol)**

reaction: reaction enthalpy (kcal/mol); ΔG (kcal/mol)
C#CC(N)C(=O)NCOC(C)=O + C = C#CC(N)C(=O)NCOC=O + CC: 12.4; 11.8
C#CC(N)C(=O)NCOC(C)=O + ClCl = C#CC(N)C(=O)NC(Cl)OC(C)=O + Cl: -26.5; -25.9
O=C(O)C1C=CNC=C1 + Cl = O=C(O)C1C=CNCC1Cl: -9.7; 1.7
O=C(O)C1C=CNC=C1 + Br = O=C(O)C1C=CNCC1Br: -11.7; -0.3
O=C1OC(Cl)CC1Cc1ccccc1 + ClCl = O=C1OC(Cl)C(Cl)C1Cc1ccccc1 + Cl: -27.5; -26.8
O=C1OC(Cl)CC1Cc1ccccc1 + O[N+](=O)[O-] = O=C1OC(Cl)CC1Cc1ccc([N+](=O)[O-])cc1 + O: -30.2; -28.5